# Dissociation curves, computed (gas phase, molecules kept rigid in the shapes that they have in contact, zero with the same shapes far apart, ±0.004 eV)

## N#CC=S and CC(C)=O (acetone), C···O

| distance (Å) | interaction energy (eV) |
| --- | --- |
| 2.67 | -0.114 |
| 2.87 | -0.231 |
| 3.07 | -0.256 |
| 3.27 | -0.243 |
| 3.47 | -0.215 |
| 3.77 | -0.170 |
| 4.07 | -0.133 |
| 4.57 | -0.089 |
| 5.07 | -0.062 |
| 6.07 | -0.032 |
| 7.07 | -0.019 |
| 9.07 | -0.008 |

## O=C(Cl)[C@@H]1CO1 and CS (methanethiol), C···S

| distance (Å) | interaction energy (eV) |
| --- | --- |
| 2.90 | -0.117 |
| 3.10 | -0.201 |
| 3.30 | -0.221 |
| 3.50 | -0.209 |
| 3.70 | -0.185 |
| 4.00 | -0.143 |
| 4.30 | -0.108 |
| 4.80 | -0.066 |
| 5.30 | -0.040 |
| 6.30 | -0.017 |
| 7.30 | -0.009 |
| 9.30 | -0.004 |